## Isomers (calculated, isolated molecules, 298.15 K)

### C18H24N2O4 (±0.3 kcal/mol)

isomer,enthalpy above the lowest of these (kcal/mol)
COC(=O)[C@H]1C[C@@H](C)CC[C@H](C(=O)Nc2ccccc2C(C)=O)N1,0.7
COC(=O)[C@H]1C[C@H](C)CC[C@@H](C(=O)Nc2ccccc2C(C)=O)N1,1.4
COC(=O)[C@H]1C[C@@H](C)CC[C@@H](C(=O)Nc2ccccc2C(C)=O)N1,0.4
COC(=O)[C@H]1C[C@H](C)CC[C@H](C(=O)Nc2ccccc2C(C)=O)N1,0.0

### C9H10N2 (±0.2 kcal/mol)

isomer,enthalpy above the lowest of these (kcal/mol)
C#C/C=C/N[C@H](C=C)CC#N,2.1
C#C/C=C\N[C@H](C=C)CC#N,0.0

### C4H10N2OS (±0.4 kcal/mol)

isomer,enthalpy above the lowest of these (kcal/mol)
C[S@](=O)C(=N)CCN,40.9
CSCNCC(N)=O,10.6
NC(=O)C[C@H](N)CS,0.0
C/N=C(\CN)[S@](C)=O,51.8
C[S@](=O)/C=N/CCN,53.8

### C7H13NO3 (±0.2 kcal/mol)

isomer,enthalpy above the lowest of these (kcal/mol)
CC(C)(C)/C=N\OC(=O)CO,2.8
CC(C)(C)/C=N/OC(=O)CO,0.0

### C16H21N3O2 (±0.3 kcal/mol)

isomer,enthalpy above the lowest of these (kcal/mol)
C=Cc1ccc([C@H](N)C[C@H]2CN[C@@H]3N[C@H]23)c(C(=O)O)c1C,1.1
C=Cc1ccc([C@H](N)C[C@H]2CN[C@H]3N[C@@H]23)c(C(=O)O)c1C,0.0

### C6H7ClN2O3S (±0.6 kcal/mol)

isomer,enthalpy above the lowest of these (kcal/mol)
COc1c(Cl)ncnc1S(C)(=O)=O,26.2
COC(=O)CCOc1nc(Cl)ns1,0.0